## Computed proton affinity by substituent (gas phase, 298.15 K, ±0.5 kcal/mol)

substituent: molecule | product | proton affinity (kcal/mol)
isopropyl: C=CCC(C#N)C(C)C | C=CCC(C#[NH+])C(C)C | 195.8
H: C=CCCC#N | C=CCCC#[NH+] | 191.6
phenyl: C=CCC(C#N)c1ccccc1 | C=CCC(C#[NH+])c1ccccc1 | 195.8
dimethylphosphino: C=CCC(C#N)P(C)C | C=CCC(C#[NH+])P(C)C | 196.8
methylsulfonyl: C=CCC(C#N)S(C)(=O)=O | C=CCC(C#[NH+])S(C)(=O)=O | 185.7